Bonds broken and formed, computed (isolated molecules, 298.15 K, bond dissociation enthalpies in kJ/mol, ±2 kJ/mol):

CC(=O)OCC(C)C(=O)O + bromine (BrBr) → CC(=O)OCBr + CC(Br)C(=O)O
Broken: C-C in CC(=O)OCC(C)C(=O)O 340.9, Br-Br in bromine (BrBr) 192.5
Formed: C-Br in CC(=O)OCBr 276.8, C-Br in CC(Br)C(=O)O 253.9
ΔH = 533.4 - 530.7 = 2.7 kJ/mol